Relaxed molecules, calculated positions (Å). Atoms in the order of the SMILES, hydrogens last

atom x y z
C1 3.210 -1.528 0.818
P2 1.842 -2.686 0.409
C3 1.064 -2.811 2.070
C4 0.677 -1.528 -0.407
C5 0.166 -1.870 -1.659
C6 -0.720 -1.027 -2.328
C7 -1.104 0.173 -1.748
C8 -0.604 0.534 -0.492
P9 -1.049 2.070 0.342
C10 -2.849 2.056 0.428
C11 -0.652 3.379 -0.831
O12 -0.384 2.213 1.652
C13 0.279 -0.316 0.167
H14 2.863 -0.648 1.361
H15 3.942 -2.054 1.431
H16 3.702 -1.210 -0.099
H17 0.884 -1.835 2.521
H18 1.723 -3.384 2.722
H19 0.119 -3.345 1.988
H20 0.466 -2.806 -2.112
H21 -1.105 -1.309 -3.298
H22 -1.794 0.823 -2.272
H23 -3.155 1.242 1.083
H24 -3.296 1.917 -0.555
H25 -3.188 2.999 0.852
H26 -0.972 4.333 -0.415
H27 -1.138 3.220 -1.792
H28 0.427 3.398 -0.971
H29 0.648 -0.003 1.136

Bonds of each atom but hydrogen, with their lengths:
C1: P2 1.838, H14 1.091, H15 1.090, H16 1.088
P2: C1 1.838, C3 1.838, C4 1.834
C3: P2 1.838, H17 1.090, H18 1.090, H19 1.089
C4: P2 1.834, C5 1.395, C13 1.399
C5: C4 1.395, C6 1.394, H20 1.082
C6: C5 1.394, C7 1.387, H21 1.081
C7: C6 1.387, C8 1.399, H22 1.083
C8: C7 1.399, P9 1.804, C13 1.392
P9: C8 1.804, C10 1.802, C11 1.802, O12 1.476
C10: P9 1.802, H23 1.089, H24 1.089, H25 1.088
C11: P9 1.802, H26 1.089, H27 1.089, H28 1.088
O12: P9 1.476
C13: C4 1.399, C8 1.392, H29 1.083

Double bond: P9=O12
Aromatic bonds: C4:C5, C4:C13, C5:C6, C6:C7, C7:C8, C8:C13

SMILES: CP(C)c1cccc(P(C)(C)=O)c1

atom x y z
N1 0.729 2.438 -0.875
C2 0.825 1.231 -0.490
C3 1.668 0.194 -1.187
F4 2.298 0.732 -2.290
C5 0.059 0.755 0.714
C6 -1.098 -0.141 0.340
C7 -0.898 -1.627 0.229
C8 -1.680 -1.053 1.378
H9 1.297 2.580 -1.710
H10 2.434 -0.184 -0.508
H11 1.049 -0.639 -1.518
H12 -0.298 1.639 1.240
H13 0.726 0.206 1.386
H14 -1.800 0.300 -0.355
H15 0.087 -2.016 0.446
H16 -1.437 -2.163 -0.536
H17 -1.212 -1.056 2.351
H18 -2.749 -1.199 1.386

Bonds of each atom but hydrogen, with their lengths:
N1: C2 1.271, H9 1.020
C2: N1 1.271, C3 1.507, C5 1.504
C3: C2 1.507, F4 1.379, H10 1.091, H11 1.089
F4: C3 1.379
C5: C2 1.504, C6 1.510, H12 1.089, H13 1.094
C6: C5 1.510, C7 1.504, C8 1.499, H14 1.082
C7: C6 1.504, C8 1.504, H15 1.081, H16 1.078
C8: C6 1.499, C7 1.504, H17 1.080, H18 1.079

Double bond: N1=C2

SMILES: N=C(CF)CC1CC1

atom x y z
C1 -3.216 -0.259 0.637
C2 -2.152 -0.708 -0.021
C3 -0.768 -0.297 0.342
O4 -0.025 -1.456 0.597
C5 1.215 -1.223 1.133
C6 2.232 -1.994 0.773
F7 3.432 -1.843 1.356
O8 -0.204 0.382 -0.784
C9 0.588 1.454 -0.528
C10 1.129 2.016 -1.805
O11 0.811 1.876 0.576
H12 -4.215 -0.564 0.364
H13 -3.112 0.427 1.467
H14 -2.239 -1.396 -0.851
H15 -0.745 0.375 1.199
H16 1.309 -0.428 1.861
H17 2.188 -2.784 0.043
H18 1.688 2.921 -1.595
H19 0.311 2.223 -2.491
H20 1.776 1.278 -2.273

Bonds of each atom but hydrogen, with their lengths:
C1: C2 1.329, H12 1.080, H13 1.082
C2: C1 1.329, C3 1.489, H14 1.082
C3: C2 1.489, O4 1.400, O8 1.431, H15 1.089
O4: C3 1.400, C5 1.371
C5: O4 1.371, C6 1.326, H16 1.082
C6: C5 1.326, F7 1.343, H17 1.077
F7: C6 1.343
O8: C3 1.431, C9 1.357
C9: O8 1.357, C10 1.496, O11 1.203
C10: C9 1.496, H18 1.084, H19 1.087, H20 1.087
O11: C9 1.203

Double bonds: C1=C2, C5=C6, C9=O11

SMILES: C=C[C@@H](O/C=C/F)OC(C)=O

atom x y z
C1 1.716 -2.005 -4.555
C2 1.493 -0.946 -4.023
C3 1.214 0.311 -3.336
C4 0.860 0.066 -1.880
O5 0.625 1.335 -1.296
C6 0.265 1.327 0.010
C7 0.125 0.268 0.810
C8 -0.292 0.425 2.235
C9 -1.506 -0.409 2.606
C10 -2.130 -0.105 3.943
O11 -1.936 -1.275 1.878
H12 1.914 -2.930 -5.035
H13 2.084 0.965 -3.387
H14 0.388 0.828 -3.824
H15 1.681 -0.438 -1.364
H16 -0.034 -0.557 -1.799
H17 0.093 2.336 0.361
H18 0.278 -0.738 0.452
H19 -0.496 1.470 2.477
H20 0.505 0.113 2.920
H21 -1.366 -0.036 4.718
H22 -2.857 -0.870 4.197
H23 -2.626 0.865 3.893

Bonds of each atom but hydrogen, with their lengths:
C1: C2 1.206, H12 1.061
C2: C1 1.206, C3 1.459
C3: C2 1.459, C4 1.518, H13 1.090, H14 1.090
C4: C3 1.518, O5 1.417, H15 1.093, H16 1.093
O5: C4 1.417, C6 1.355
C6: O5 1.355, C7 1.335, H17 1.082
C7: C6 1.335, C8 1.493, H18 1.079
C8: C7 1.493, C9 1.519, H19 1.092, H20 1.096
C9: C8 1.519, C10 1.506, O11 1.210
C10: C9 1.506, H21 1.090, H22 1.085, H23 1.091
O11: C9 1.210

Double bonds: C6=C7, C9=O11
Triple bond: C1#C2

SMILES: C#CCCO/C=C/CC(C)=O

atom x y z
C1 0.952 -1.744 -0.657
P2 1.225 0.025 -0.256
C3 0.315 0.841 -1.625
C4 0.002 0.227 1.029
C5 -0.709 -0.180 2.052
C6 -0.887 1.216 1.679
Br7 -2.520 1.784 0.734
H8 1.305 -2.360 0.169
H9 1.537 -1.996 -1.540
H10 -0.100 -1.959 -0.846
H11 0.202 1.900 -1.398
H12 0.908 0.745 -2.534
H13 -0.671 0.407 -1.782
H14 -1.011 -0.967 2.717
H15 -0.544 2.061 2.258

Bonds of each atom but hydrogen, with their lengths:
C1: P2 1.834, H8 1.089, H9 1.089, H10 1.090
P2: C1 1.834, C3 1.835, C4 1.785
C3: P2 1.835, H11 1.089, H12 1.090, H13 1.089
C4: P2 1.785, C5 1.311, C6 1.480
C5: C4 1.311, C6 1.456, H14 1.074
C6: C4 1.480, C5 1.456, Br7 1.970, H15 1.080
Br7: C6 1.970

Double bond: C4=C5

SMILES: CP(C)C1=C[C@@H]1Br

atom x y z
O1 -2.882 3.168 -1.395
C2 -1.992 2.357 -1.246
C3 -2.250 0.922 -1.083
C4 -1.309 -0.026 -0.967
C5 0.182 0.154 -0.982
C6 0.820 -0.413 0.253
C7 1.700 -1.455 0.341
C8 2.101 -1.735 1.677
C9 1.512 -0.898 2.579
S10 0.470 0.224 1.814
H11 -0.943 2.691 -1.224
H12 -3.296 0.650 -1.060
H13 -1.633 -1.053 -0.837
H14 0.459 1.199 -1.107
H15 0.591 -0.388 -1.837
H16 2.050 -1.997 -0.526
H17 2.791 -2.516 1.952
H18 1.631 -0.883 3.649

Bonds of each atom but hydrogen, with their lengths:
O1: C2 1.213
C2: O1 1.213, C3 1.467, H11 1.101
C3: C2 1.467, C4 1.341, H12 1.081
C4: C3 1.341, C5 1.502, H13 1.085
C5: C4 1.502, C6 1.501, H14 1.088, H15 1.092
C6: C5 1.501, C7 1.367, S10 1.722
C7: C6 1.367, C8 1.423, H16 1.081
C8: C7 1.423, C9 1.364, H17 1.078
C9: C8 1.364, S10 1.712, H18 1.077
S10: C6 1.722, C9 1.712

Double bonds: O1=C2, C3=C4
Aromatic bonds: C6:C7, C6:S10, C7:C8, C8:C9, C9:S10

SMILES: O=C/C=C\Cc1cccs1

atom x y z
C1 1.921 -1.727 1.715
C2 1.872 -1.452 0.412
C3 0.595 -1.403 -0.355
S4 0.253 0.283 -0.980
C5 -0.131 1.050 0.545
C6 -0.965 2.086 0.668
C7 -1.727 2.692 -0.476
C8 -3.074 3.102 -0.072
N9 -4.131 3.424 0.265
C10 0.598 -2.319 -1.565
F11 0.794 -3.595 -1.157
F12 1.620 -2.000 -2.398
H13 2.859 -1.742 2.249
H14 1.023 -1.957 2.274
H15 2.773 -1.224 -0.143
H16 -0.247 -1.704 0.269
H17 0.410 0.673 1.404
H18 -1.090 2.538 1.642
H19 -1.807 1.978 -1.298
H20 -1.212 3.572 -0.865
H21 -0.330 -2.276 -2.132

Bonds of each atom but hydrogen, with their lengths:
C1: C2 1.333, H13 1.079, H14 1.082
C2: C1 1.333, C3 1.490, H15 1.083
C3: C2 1.490, S4 1.830, C10 1.518, H16 1.090
S4: C3 1.830, C5 1.750
C5: S4 1.750, C6 1.336, H17 1.083
C6: C5 1.336, C7 1.502, H18 1.081
C7: C6 1.502, C8 1.465, H19 1.092, H20 1.091
C8: C7 1.465, N9 1.155
N9: C8 1.155
C10: C3 1.518, F11 1.354, F12 1.357, H21 1.088
F11: C10 1.354
F12: C10 1.357

Double bonds: C1=C2, C5=C6
Triple bond: C8#N9

SMILES: C=C[C@@H](S/C=C\CC#N)C(F)F

atom x y z
C1 -1.027 1.956 -0.652
N2 0.132 1.870 0.212
C3 0.541 3.077 0.778
C4 0.039 4.280 0.502
F5 0.607 5.374 1.055
C6 0.054 0.778 1.171
C7 0.112 -0.572 0.503
C8 1.054 -0.821 -0.497
C9 1.138 -2.069 -1.093
C10 0.267 -3.064 -0.674
N11 0.349 -4.389 -1.301
O12 1.196 -4.554 -2.166
O13 -0.433 -5.246 -0.919
C14 -0.682 -2.849 0.311
C15 -0.752 -1.590 0.895
H16 -1.915 2.314 -0.115
H17 -0.818 2.638 -1.475
H18 -1.240 0.974 -1.066
H19 1.367 3.010 1.474
H20 -0.776 4.519 -0.160
H21 0.903 0.876 1.850
H22 -0.857 0.843 1.784
H23 1.713 -0.023 -0.810
H24 1.859 -2.283 -1.866
H25 -1.344 -3.650 0.601
H26 -1.492 -1.400 1.661

Bonds of each atom but hydrogen, with their lengths:
C1: N2 1.448, H16 1.098, H17 1.089, H18 1.087
N2: C1 1.448, C3 1.394, C6 1.455
C3: N2 1.394, C4 1.332, H19 1.082
C4: C3 1.332, F5 1.351, H20 1.077
F5: C4 1.351
C6: N2 1.455, C7 1.507, H21 1.092, H22 1.100
C7: C6 1.507, C8 1.396, C15 1.392
C8: C7 1.396, C9 1.386, H23 1.081
C9: C8 1.386, C10 1.387, H24 1.079
C10: C9 1.387, N11 1.468, C14 1.385
N11: C10 1.468, O12 1.222, O13 1.221
O12: N11 1.222
O13: N11 1.221
C14: C10 1.385, C15 1.390, H25 1.079
C15: C7 1.392, C14 1.390, H26 1.082

Double bonds: C3=C4, N11=O12
Aromatic bonds: C7:C8, C7:C15, C8:C9, C9:C10, C10:C14, C14:C15

SMILES: CN(/C=C/F)Cc1ccc([N+](=O)[O-])cc1